Calculated vibrations (gas phase, harmonic)

C[Si](C)(C)C=C=CCCC#N, C9H15NSi

Vibrational wavenumbers, cm⁻¹: 41, 59, 80, 84, 123, 147, 151, 164, 174, 192, 198, 216, 221, 254, 296, 353, 374, 452, 532, 610, 623, 662, 684, 695, 706, 713, 775, 786, 820, 869, 872, 877, 883, 889, 945, 1012, 1067, 1126, 1208, 1222, 1261, 1287, 1289, 1295, 1366, 1378, 1412, 1455, 1461, 1462, 1468, 1472, 1474, 1479, 1492, 1998, 2296, 3026, 3027, 3030, 3040, 3064, 3080, 3103, 3106, 3108, 3111, 3113, 3115, 3124, 3128, 3153
Zero-point energy: 134.1 kcal/mol
Entropy at 298.15 K (vibrations below 60 cm^-1 counted as 60): 509.1 J/(mol K)
Rotational constants (GHz): 1.474, 0.601, 0.510

C[Si](C)(C)CC=C=CC1CCC1, C11H20Si

Vibrational wavenumbers, cm⁻¹: 18, 42, 60, 79, 95, 137, 143, 160, 166, 182, 190, 201, 215, 224, 235, 302, 361, 389, 536, 571, 599, 665, 674, 678, 691, 702, 713, 746, 756, 782, 798, 813, 861, 868, 880, 894, 906, 932, 940, 956, 987, 1042, 1077, 1131, 1158, 1170, 1191, 1205, 1244, 1255, 1261, 1273, 1284, 1286, 1287, 1294, 1315, 1372, 1443, 1457, 1458, 1459, 1462, 1469, 1472, 1477, 1484, 1491, 1516, 2010, 3023, 3025, 3025, 3028, 3057, 3060, 3064, 3067, 3078, 3105, 3108, 3109, 3110, 3110, 3112, 3120, 3121, 3130, 3131, 3133
Zero-point energy: 174.3 kcal/mol
Entropy at 298.15 K (vibrations below 60 cm^-1 counted as 60): 532.4 J/(mol K)
Rotational constants (GHz): 1.290, 0.425, 0.379

C[Si](C)(C)CC=C=CCCO, C9H18OSi

Vibrational wavenumbers, cm⁻¹: 27, 51, 68, 76, 114, 147, 152, 166, 172, 184, 193, 200, 221, 238, 257, 301, 333, 361, 444, 518, 603, 630, 670, 678, 691, 702, 715, 732, 783, 812, 848, 863, 876, 882, 888, 908, 948, 1026, 1078, 1097, 1152, 1161, 1185, 1206, 1244, 1288, 1292, 1300, 1316, 1371, 1387, 1429, 1440, 1458, 1460, 1461, 1463, 1471, 1473, 1478, 1480, 1515, 2012, 3012, 3018, 3025, 3026, 3027, 3029, 3070, 3080, 3105, 3108, 3109, 3109, 3111, 3111, 3114, 3125, 3139, 3812
Zero-point energy: 155.6 kcal/mol
Entropy at 298.15 K (vibrations below 60 cm^-1 counted as 60): 524.4 J/(mol K)
Rotational constants (GHz): 1.543, 0.483, 0.431

C[Si](C)(C)CC=C=CCO, C8H16OSi

Vibrational wavenumbers, cm⁻¹: 12, 34, 72, 94, 140, 147, 163, 166, 176, 186, 207, 221, 228, 243, 317, 331, 428, 541, 553, 600, 676, 677, 688, 703, 712, 751, 793, 812, 862, 864, 880, 891, 917, 985, 1057, 1083, 1146, 1163, 1188, 1205, 1284, 1289, 1295, 1304, 1361, 1416, 1448, 1458, 1460, 1461, 1462, 1470, 1472, 1478, 1514, 2015, 3024, 3026, 3026, 3030, 3033, 3083, 3103, 3105, 3108, 3110, 3110, 3111, 3113, 3142, 3149, 3830
Zero-point energy: 137.5 kcal/mol
Entropy at 298.15 K (vibrations below 60 cm^-1 counted as 60): 502.5 J/(mol K)
Rotational constants (GHz): 1.792, 0.535, 0.485

C[Si](C)(C)CC=C=CO, C7H14OSi

Vibrational wavenumbers, cm⁻¹: 31, 36, 102, 125, 140, 156, 162, 174, 178, 197, 220, 234, 250, 374, 442, 488, 599, 603, 677, 678, 691, 705, 716, 766, 809, 822, 862, 870, 880, 911, 933, 1060, 1163, 1177, 1195, 1275, 1288, 1288, 1296, 1368, 1448, 1457, 1460, 1461, 1470, 1472, 1478, 1485, 2020, 3026, 3027, 3028, 3030, 3086, 3108, 3109, 3111, 3112, 3112, 3115, 3117, 3202, 3827
Zero-point energy: 119.7 kcal/mol
Entropy at 298.15 K (vibrations below 60 cm^-1 counted as 60): 475.7 J/(mol K)
Rotational constants (GHz): 2.635, 0.571, 0.560

C[Si](C)(C)CC=C=Cc1ccccc1, C13H18Si

Vibrational wavenumbers, cm⁻¹: 12, 26, 52, 74, 86, 141, 143, 158, 163, 178, 195, 209, 219, 231, 268, 305, 341, 412, 426, 506, 545, 599, 626, 628, 674, 678, 688, 701, 707, 715, 741, 774, 802, 815, 828, 858, 862, 872, 880, 902, 932, 962, 988, 1004, 1017, 1048, 1097, 1131, 1160, 1172, 1186, 1196, 1223, 1287, 1289, 1295, 1297, 1334, 1356, 1439, 1451, 1457, 1460, 1461, 1470, 1472, 1478, 1494, 1533, 1629, 1650, 2004, 3026, 3027, 3027, 3032, 3086, 3107, 3108, 3110, 3111, 3111, 3115, 3128, 3138, 3173, 3175, 3186, 3195, 3207
Zero-point energy: 167.4 kcal/mol
Entropy at 298.15 K (vibrations below 60 cm^-1 counted as 60): 544.3 J/(mol K)
Rotational constants (GHz): 1.177, 0.285, 0.259